Distorted molecules: calculated forces (hartree/bohr, ±0.00018) and positions (bohr); atoms in the order of the SMILES, hydrogens last

Nc1ccc(CC(=S)CCO)cc1:

Energy above the relaxed shape: 0.0771 hartree

| atom | Fx (hartree/bohr) | Fy (hartree/bohr) | Fz (hartree/bohr) | x (bohr) | y (bohr) | z (bohr) |
| --- | --- | --- | --- | --- | --- | --- |
| N1 | -0.0437 | -0.0157 | 0.0492 | -3.565 | 5.105 | -4.638 |
| C2 | -0.0015 | -0.0292 | -0.0049 | -2.278 | 3.972 | -2.546 |
| C3 | -0.0481 | 0.0452 | -0.0228 | -3.653 | 2.621 | -0.703 |
| C4 | 0.0203 | -0.0548 | 0.0586 | -2.546 | 1.798 | 1.431 |
| C5 | -0.0147 | 0.0263 | -0.0707 | 0.088 | 1.636 | 1.773 |
| C6 | 0.0031 | -0.0144 | 0.0749 | 1.455 | 0.299 | 3.701 |
| C7 | -0.0538 | 0.0078 | -0.0329 | 2.628 | -2.194 | 2.916 |
| S8 | 0.0464 | -0.0049 | 0.0034 | 5.561 | -2.568 | 2.614 |
| C9 | 0.0615 | -0.0310 | 0.1481 | 0.712 | -4.113 | 1.766 |
| C10 | -0.0660 | -0.0365 | -0.0988 | 1.068 | -4.712 | -0.752 |
| O11 | 0.0508 | -0.0093 | 0.0278 | 3.075 | -6.137 | -1.543 |
| C12 | 0.0514 | -0.0009 | 0.0274 | 1.482 | 2.632 | -0.292 |
| C13 | -0.0691 | 0.0185 | -0.0217 | 0.465 | 3.785 | -2.341 |
| H14 | 0.0255 | 0.0020 | -0.0492 | -2.481 | 5.022 | -6.081 |
| H15 | 0.0499 | 0.0102 | 0.0166 | -5.459 | 4.486 | -5.069 |
| H16 | 0.0325 | -0.0005 | -0.0097 | -5.811 | 2.641 | -0.661 |
| H17 | 0.0099 | 0.0154 | -0.0132 | -3.732 | 0.775 | 2.866 |
| H18 | -0.0090 | -0.0092 | -0.0063 | 2.936 | 1.509 | 4.582 |
| H19 | 0.0169 | 0.0040 | -0.0131 | 0.040 | -0.165 | 5.260 |
| H20 | -0.0101 | 0.0361 | -0.0260 | 1.158 | -5.991 | 2.993 |
| H21 | -0.0374 | 0.0098 | -0.0065 | -1.043 | -3.586 | 2.486 |
| H22 | -0.0051 | 0.0380 | -0.0179 | 1.055 | -3.109 | -1.899 |
| H23 | 0.0214 | 0.0118 | 0.0074 | -0.703 | -5.790 | -1.395 |
| H24 | -0.0111 | -0.0148 | -0.0177 | 4.501 | -5.468 | -0.512 |
| H25 | -0.0336 | -0.0059 | -0.0004 | 3.646 | 2.655 | -0.182 |
| H26 | 0.0135 | 0.0020 | -0.0015 | 1.483 | 4.608 | -3.881 |

C=CCCC(=O)/C=C\CO:

Energy above the relaxed shape: 0.0164 hartree

| atom | Fx (hartree/bohr) | Fy (hartree/bohr) | Fz (hartree/bohr) | x (bohr) | y (bohr) | z (bohr) |
| --- | --- | --- | --- | --- | --- | --- |
| C1 | -0.0454 | -0.0062 | -0.0056 | -6.333 | 2.490 | 1.961 |
| C2 | 0.0350 | 0.0001 | -0.0164 | -4.077 | 2.372 | 0.963 |
| C3 | 0.0031 | 0.0078 | -0.0479 | -1.713 | 3.086 | 2.445 |
| C4 | 0.0221 | 0.0251 | 0.0010 | 0.046 | 0.827 | 2.706 |
| C5 | -0.0016 | -0.0085 | -0.0036 | 1.349 | 0.048 | 0.259 |
| O6 | 0.0052 | -0.0124 | 0.0203 | 1.114 | 1.245 | -1.725 |
| C7 | -0.0132 | 0.0127 | -0.0896 | 2.873 | -2.361 | 0.539 |
| C8 | -0.0137 | 0.0546 | 0.0389 | 3.547 | -3.828 | -1.515 |
| C9 | 0.0022 | -0.0246 | -0.0320 | 3.129 | -3.112 | -4.189 |
| O10 | 0.0063 | -0.0203 | -0.0013 | 4.453 | -0.965 | -5.073 |
| H11 | 0.0017 | 0.0014 | 0.0047 | -6.674 | 3.113 | 3.866 |
| H12 | 0.0145 | 0.0043 | 0.0087 | -8.042 | 1.964 | 0.865 |
| H13 | -0.0010 | 0.0050 | 0.0189 | -3.819 | 1.761 | -1.036 |
| H14 | -0.0019 | 0.0037 | 0.0151 | -2.262 | 3.853 | 4.225 |
| H15 | -0.0096 | -0.0184 | 0.0163 | -0.715 | 4.625 | 1.317 |
| H16 | -0.0017 | -0.0097 | 0.0052 | -0.939 | -0.761 | 3.500 |
| H17 | -0.0122 | -0.0094 | -0.0068 | 1.640 | 1.375 | 3.998 |
| H18 | 0.0107 | -0.0164 | 0.0500 | 3.249 | -2.955 | 2.325 |
| H19 | 0.0136 | -0.0283 | 0.0049 | 4.596 | -5.447 | -1.122 |
| H20 | 0.0024 | 0.0143 | 0.0082 | 3.685 | -4.748 | -5.399 |
| H21 | -0.0087 | 0.0067 | 0.0029 | 1.124 | -2.954 | -4.571 |
| H22 | -0.0077 | 0.0186 | 0.0078 | 3.646 | 0.383 | -4.222 |